## Tautomers, calculated (isolated molecules, 298.15 K, ±0.5 kcal/mol)

{"tautomer_a": "C=CCOC(O)=C[Si](C)(C)C", "tautomer_b": "C=CCOC(=O)C[Si](C)(C)C", "delta_h_a_to_b_kcal_per_mol": -24.1, "delta_g_a_to_b_kcal_per_mol": -23.7, "b_at_equilibrium": ">99"}